Electron affinities of radicals, calculated (isolated molecules, 298.15 K, from a machine-learned potential, ±0.5 kcal/mol)

radical: anion, electron affinity (kcal/mol)
- CC[CH]C(=O)C(O)C(C)C: CC[CH-]C(=O)C(O)C(C)C, 50.1
- CCCC(=O)[C](O)C(C)C: CCCC(=O)[C-](O)C(C)C, 32.4
- CCCC(=O)C([O])C(C)C: CCCC(=O)C([O-])C(C)C, 56.2
- CC[CH]C(=O)C(O)c1ccc(Cl)cc1: CC[CH-]C(=O)C(O)c1ccc(Cl)cc1, 55.9
- CCCC(=O)[C](O)c1ccc(Cl)cc1: CCCC(=O)[C-](O)c1ccc(Cl)cc1, 45.0
- CCCC(=O)C([O])c1ccc(Cl)cc1: CCCC(=O)C([O-])c1ccc(Cl)cc1, 65.2
- CN(C)[C](O)C(=O)CCF: CN(C)[C-](O)C(=O)CCF, 31.0
- CN(C)C(O)C(=O)[CH]CF: CN(C)C(O)C(=O)[CH-]CF, 60.9